Acidities, calculated (gas phase, 298.15 K, from a machine-learned potential, ±2 kJ/mol)

OB(O)c1cc(F)co1

ion formed          atom  deprotonation enthalpy (kJ/mol)
[O-]B(O)c1cc(F)co1  O     1466

OCCC1CN1C1CO1

ion formed        atom  deprotonation enthalpy (kJ/mol)
[O-]CCC1CN1C1CO1  O     1564

O=CC=NO

ion formed  atom  deprotonation enthalpy (kJ/mol)
O=CC=N[O-]  O     1419